**Geometry and vibrations of c1ccc([C@@H]2CC[C@@H]2C2CCC2)cc1, C14H18, computed (gas phase, Å, at the energy minimum)**

Harmonic vibrations (cm^-1): 39, 54, 80, 108, 143, 167, 215, 234, 302, 355, 397, 410, 445, 505, 586, 627, 638, 672, 709, 753, 766, 779, 790, 857, 888, 905, 921, 924, 936, 943, 954, 958, 986, 994, 1003, 1010, 1018, 1029, 1044, 1054, 1090, 1120, 1126, 1166, 1172, 1200, 1204, 1219, 1228, 1233, 1254, 1256, 1259, 1264, 1270, 1276, 1286, 1288, 1319, 1324, 1350, 1388, 1417, 1480, 1484, 1486, 1489, 1506, 1516, 1534, 1630, 1653, 3028, 3042, 3047, 3050, 3054, 3063, 3065, 3074, 3108, 3113, 3115, 3128, 3132, 3164, 3179, 3188, 3197, 3206
Zero-point energy: 178.2 kcal/mol
Entropy at 298.15 K (vibrations below 60 cm^-1 counted as 60): 459.7 J/(mol K)
Rotational constants (GHz): 1.012, 0.551, 0.427

32
c1ccc([C@@H]2CC[C@@H]2C2CCC2)cc1
H -1.2466 1.6204 1.6123
H 0.5544 -2.8055 1.9587
H 0.4364 0.7869 3.5420
H 1.6982 -3.0116 -0.8781
C 0.2439 1.6510 -1.3843
H -3.3541 0.8552 -2.5226
H 0.4176 -4.0392 -0.2116
H -0.8529 -0.7231 2.0670
H -0.1527 -1.4083 -1.4254
C -0.0265 -0.1691 1.6164
H -1.6153 1.3791 -4.2097
H 1.2553 1.8804 -1.0795
C 0.9237 0.5634 2.5944
C 0.8490 -3.0410 -0.1968
H 1.8845 0.0897 2.7901
C -0.4035 1.2337 1.0360
H 0.6871 1.9024 -3.4673
C -0.0928 -1.8393 -0.4284
H 1.7350 1.7369 0.9398
H 0.8726 2.7756 2.0821
H -1.1025 -2.0545 -0.0744
C -2.0197 1.0696 -0.8593
H -2.7818 0.8371 -0.1255
C -1.3681 1.3719 -3.1577
C 1.2141 -2.4311 1.1744
C -0.0760 1.6640 -2.7395
C 0.9062 1.7808 1.6436
C -0.7201 1.3460 -0.4249
C 0.7041 -1.0677 0.6502
H 1.5283 -0.5287 0.1735
H 2.2457 -2.5020 1.5135
C -2.3435 1.0774 -2.2094